**Enthalpies of isomers (calculated, isolated molecules, 298.15 K, machine-learned potential, ±1.3 kJ/mol)**

**C8H10O4**

isomer	relative enthalpy (kJ/mol)
C=C[C@@H]1C[C@H](OC(C)=O)C(=O)O1	0
C=C[C@@H]1C[C@@H](OC(C)=O)C(=O)O1	1

**C8H11N**

isomer	relative enthalpy (kJ/mol)
CC(C)c1ccccn1 (2-isopropylpyridine)	0
CC(C)c1cccnc1 (3-isopropylpyridine)	10
CNc1cccc(C)c1	12
CCNc1ccccc1	15
C=Cc1ccc(CC)[nH]1	58
c1c[nH]c(C2CCC2)c1	102